Proton affinities (calculated, gas phase, 298.15 K, ±2 kJ/mol)

COc1ccc(CC(N)c2ccccc2)cc1

ion formed	atom	proton affinity (kJ/mol)
COc1ccc(CC([NH3+])c2ccccc2)cc1	N	955.0
C[OH+]c1ccc(CC(N)c2ccccc2)cc1	O	804.8

COCC(=O)NCS(C)(=O)=O

ion formed	atom	proton affinity (kJ/mol)
COCC(=[OH+])NCS(C)(=O)=O	O	887.0